Isomers of C16H16 (calculated, isolated molecules, 298.15 K, machine-learned potential, ±1.1 kJ/mol)

isomer: ΔH relative to the lowest isomer listed (kJ/mol)
- C/C(=C/c1ccccc1)c1ccc(C)cc1: 0.0
- C/C(=C\c1ccccc1)c1ccc(C)cc1: 1.3